Enthalpies of isomers, computed (isolated molecules, 298.15 K):

C12H19NO3 (±1.1 kJ/mol):

isomer                                        relative enthalpy (kJ/mol)
CCC(=O)[C@@H]1C[C@@]2(/C(=N\O)OC)CCC[C@@H]12  0.0
CCC(=O)[C@@H]1C[C@@]2(/C(=N/O)OC)CCC[C@@H]12  11.2
CCC(=O)[C@@H]1C[C@@]2(/C(=N\O)OC)CCC[C@H]12   109.9
CCC(=O)[C@@H]1C[C@]2(/C(=N/O)OC)CCC[C@@H]12   120.2

C9H12N2O3 (±1 kJ/mol):

isomer                        relative enthalpy (kJ/mol)
O/N=C/[C@@H]1CCCc2nc(O)oc2C1  0.0
O/N=C\[C@@H]1CCCc2nc(O)oc2C1  1.6

C12H12O (±2 kJ/mol):

isomer                           relative enthalpy (kJ/mol)
CCOc1ccc2ccccc2c1                0.0
O=C/C=C/[C@@H]1C[C@@H]1c1ccccc1  147.4
CC(=O)C=C=CCc1ccccc1             147.9
C#Cc1cccc(CCC(C)=O)c1            152.0
C#CCCc1cccc(C(C)=O)c1            155.8
CC#C[C@@H](C=O)Cc1ccccc1         182.4
C#CC[C@@H](CC=O)c1ccccc1         193.8
C=CC=C=Cc1ccc(OC)cc1             240.1
CC#C[C@@H]1CCC=C1c1ccco1         247.1
CC#C[C@@H]1O[C@H]1c1ccc(C)cc1    257.7
C#CCc1cccc(/C=C/OC)c1            260.5
C(=COc1ccccc1)=CC1CC1            297.6

C15H14N4O2 (±4 kJ/mol):

isomer                                       relative enthalpy (kJ/mol)
N#Cc1cc(Cc2conn2)c2c(c1)[C@@H](C(N)=O)CCC2   0.0
CC(C)c1ccc2noc(NC(=O)c3ncccn3)c2c1           23.5
C#Cn1cc(/N=C(/C[C@@H](O)C(N)=O)c2ccccc2)cn1  151.3
CC(=O)c1ccc(C)c(C(=O)C[C@@H]2Cc3cnnnc32)n1   193.1

C10H16NP (±0.9 kJ/mol):

isomer                           relative enthalpy (kJ/mol)
C=C[C@@H](C#N)C[C@H](C=C)P(C)C   0.0
C=C[C@@H](C#N)C[C@@H](C=C)P(C)C  4.6

C13H23NO4 (±1.2 kJ/mol):

isomer                                                       relative enthalpy (kJ/mol)
CO[C@@H]1[C@H](CCO)C[C@@H]([N+](=O)[O-])C[C@@H]2CCC[C@H]21   0.0
CO[C@@H]1[C@@H](CCO)C[C@@H]([N+](=O)[O-])C[C@H]2CCC[C@@H]21  3.3
CO[C@@H]1[C@@H](CCO)C[C@H]([N+](=O)[O-])C[C@@H]2CCC[C@@H]21  6.9
CO[C@@H]1[C@@H](CCO)C[C@H]([N+](=O)[O-])C[C@H]2CCC[C@H]21    13.8

C10H14O3 (±2 kJ/mol):

isomer                     relative enthalpy (kJ/mol)
COC(C)(OC)Oc1ccccc1        0.0
O=C(O)C/C=C/C=C/C=C\CCO    15.1
C=C(C)C(=C)CO/C=C/C(=O)OC  83.6

C12H20O (±1 kJ/mol):

isomer                          relative enthalpy (kJ/mol)
C=CC[C@@H](C=C)C[C@H](C=C)CCO   0.0
C=CC[C@@H](C=C)C[C@@H](C=C)CCO  4.9